Electron affinities of radicals, computed (gas phase, 298.15 K, from a machine-learned potential, ±0.02 eV)

radical                        anion                           electron affinity (eV)
COCC([NH])(O)[SiH3]            COCC([NH-])(O)[SiH3]            1.603
[CH2]S(=O)(=O)COc1cccc(C#N)c1  [CH2-]S(=O)(=O)COc1cccc(C#N)c1  2.869
CS(=O)(=O)[CH]Oc1cccc(C#N)c1   CS(=O)(=O)[CH-]Oc1cccc(C#N)c1   2.616
CN([CH]C(=O)O)C(=O)CS          CN([CH-]C(=O)O)C(=O)CS          2.308
CN(CC([O])=O)C(=O)CS           CN(CC(=O)[O-])C(=O)CS           4.105
CN(CC(=O)O)C(=O)[CH]S          CN(CC(=O)O)C(=O)[CH-]S          2.375
CN(CC(=O)O)C(=O)C[S]           CN(CC(=O)O)C(=O)C[S-]           2.942
[CH2]C(=O)Oc1cccc(CCS)c1       [CH2-]C(=O)Oc1cccc(CCS)c1       2.324
CC(=O)Oc1cccc(CC[S])c1         CC(=O)Oc1cccc(CC[S-])c1         2.456
[NH]C(=O)c1cccnc1C(N)=O        [NH-]C(=O)c1cccnc1C(N)=O        3.435
[NH]C(=O)c1ncccc1C(N)=O        [NH-]C(=O)c1ncccc1C(N)=O        3.589
[CH2]C(=O)OC1CC(Cl)C(=O)O1     [CH2-]C(=O)OC1CC(Cl)C(=O)O1     2.549
CC(=O)OC1C[C](Cl)C(=O)O1       CC(=O)OC1C[C-](Cl)C(=O)O1       2.261
[NH]C1CCC([N+](=O)[O-])C1      [NH-]C1CCC([N+](=O)[O-])C1      1.416